## Conformers, calculated (isolated molecules, atoms numbered as in the SMILES, hydrogens last, from a machine-learned potential, ±0.4 kJ/mol)

### CO/C(Cc1ccc(N)cc1)=N\CF

| conformer | shape | relative energy (kJ/mol) |
| --- | --- | --- |
| 1 | C1-O2-C3-C4 7°; O2-C3-C4-C5 73°; C3-C4-C5-C6 44°; C7-C8-N9-H22 156°; C3-N12-C13-F14 -178° | 0.0 |
| 2 | C1-O2-C3-C4 9°; O2-C3-C4-C5 73°; C3-C4-C5-C6 46°; C7-C8-N9-H22 -27°; C3-N12-C13-F14 179° | 0.4 |
| 3 | C1-O2-C3-C4 -9°; O2-C3-C4-C5 -71°; C3-C4-C5-C6 143°; C7-C8-N9-H22 28°; C3-N12-C13-F14 73° | 8.1 |

### CO/C(Cc1ccc(N)cc1)=N\CNC(C)=O

| conformer | shape | relative energy (kJ/mol) |
| --- | --- | --- |
| 1 | C1-O2-C3-C4 7°; O2-C3-C4-C5 72°; C3-C4-C5-C6 -141°; C7-C8-N9-H25 -157°; C3-N12-C13-N14 179° | 0.0 |
| 2 | C1-O2-C3-C4 8°; O2-C3-C4-C5 71°; C3-C4-C5-C6 40°; C7-C8-N9-H25 -156°; C3-N12-C13-N14 180° | 0.2 |
| 3 | C1-O2-C3-C4 15°; O2-C3-C4-C5 71°; C3-C4-C5-C6 45°; C7-C8-N9-H25 156°; C3-N12-C13-N14 -65° | 3.4 |
| 4 | C1-O2-C3-C4 28°; O2-C3-C4-C5 61°; C3-C4-C5-C6 -144°; C7-C8-N9-H25 -28°; C3-N12-C13-N14 131° | 4.7 |

### CO/C(Cc1ccc(N)cc1)=N/C[SiH3]

| conformer | shape | relative energy (kJ/mol) |
| --- | --- | --- |
| 1 | C1-O2-C3-C4 178°; O2-C3-C4-C5 -105°; C3-C4-C5-C6 56°; C7-C8-N9-H22 -28°; C3-N12-C13-Si14 -106° | 0.0 |
| 2 | C1-O2-C3-C4 -177°; O2-C3-C4-C5 104°; C3-C4-C5-C6 -57°; C7-C8-N9-H22 -156°; C3-N12-C13-Si14 106° | 0.5 |
| 3 | C1-O2-C3-C4 -178°; O2-C3-C4-C5 103°; C3-C4-C5-C6 -40°; C7-C8-N9-H22 -27°; C3-N12-C13-Si14 -97° | 4.1 |
| 4 | C1-O2-C3-C4 177°; O2-C3-C4-C5 -74°; C3-C4-C5-C6 110°; C7-C8-N9-H22 27°; C3-N12-C13-Si14 96° | 7.6 |

### CO/C(Cc1ccc(N)cc1)=N\C[SiH3]

| conformer | shape | relative energy (kJ/mol) |
| --- | --- | --- |
| 1 | C1-O2-C3-C4 10°; O2-C3-C4-C5 71°; C3-C4-C5-C6 -139°; C7-C8-N9-H22 27°; C3-N12-C13-Si14 -90° | 0.0 |
| 2 | C1-O2-C3-C4 12°; O2-C3-C4-C5 73°; C3-C4-C5-C6 48°; C7-C8-N9-H22 -27°; C3-N12-C13-Si14 -90° | 0.0 |
| 3 | C1-O2-C3-C4 12°; O2-C3-C4-C5 71°; C3-C4-C5-C6 -138°; C7-C8-N9-H22 -28°; C3-N12-C13-Si14 90° | 0.6 |

### CO/C(Cc1ccc(N)cc1)=N/C[Si](C)(C)C

| conformer | shape | relative energy (kJ/mol) |
| --- | --- | --- |
| 1 | C1-O2-C3-C4 -178°; O2-C3-C4-C5 99°; C3-C4-C5-C6 122°; C7-C8-N9-H25 -155°; C3-N12-C13-Si14 119° | 0.0 |
| 2 | C1-O2-C3-C4 -177°; O2-C3-C4-C5 98°; C3-C4-C5-C6 -59°; C7-C8-N9-H25 -27°; C3-N12-C13-Si14 118° | 0.2 |
| 3 | C1-O2-C3-C4 179°; O2-C3-C4-C5 -105°; C3-C4-C5-C6 39°; C7-C8-N9-H25 156°; C3-N12-C13-Si14 103° | 6.5 |
| 4 | C1-O2-C3-C4 176°; O2-C3-C4-C5 -86°; C3-C4-C5-C6 69°; C7-C8-N9-H25 -157°; C3-N12-C13-Si14 101° | 7.1 |

### CO/C(Cc1ccc(N)cc1)=N\C[Si](C)(C)C

| conformer | shape | relative energy (kJ/mol) |
| --- | --- | --- |
| 1 | C1-O2-C3-C4 10°; O2-C3-C4-C5 76°; C3-C4-C5-C6 54°; C7-C8-N9-H25 156°; C3-N12-C13-Si14 -93° | 0.0 |
| 2 | C1-O2-C3-C4 15°; O2-C3-C4-C5 70°; C3-C4-C5-C6 -140°; C7-C8-N9-H25 -27°; C3-N12-C13-Si14 93° | 1.7 |
| 3 | C1-O2-C3-C4 16°; O2-C3-C4-C5 69°; C3-C4-C5-C6 42°; C7-C8-N9-H25 -27°; C3-N12-C13-Si14 93° | 2.0 |